## Electron affinities of radicals, computed (isolated molecules, 298.15 K, from a machine-learned potential, ±3 kJ/mol)

radical	anion	electron affinity (kJ/mol)
Cc1ccc(COC=C[CH]C(=O)O)cc1	Cc1ccc(COC=C[CH-]C(=O)O)cc1	149.5
Cc1ccc(COC=CCC([O])=O)cc1	Cc1ccc(COC=CCC(=O)[O-])cc1	340.8